Computed proton affinities (isolated molecules, 298.15 K, from a machine-learned potential, ±2 kJ/mol)

**COCC(CO)CCN**

ion formed: atom; proton affinity (kJ/mol)
- COCC(CO)CC[NH3+]: N; 983.8

**COCCC(CC(=O)O)C(=O)O**

- C[OH+]CCC(CC(=O)O)C(=O)O: O; 908.2
- COCCC(CC(=O)O)C(O)=[OH+]: O; 902.4
- COCCC(CC(O)=[OH+])C(=O)O: O; 891.7

**COCCC(CC1CC1)NC(C)=O**

- COCCC(CC1CC1)NC(C)=[OH+]: O; 955.7

**COCCC(CN)CN(C)C**

- COCCC(CN)C[NH+](C)C: N; 1022.9

**COCCC(CS)C(=O)OC**

- COC(=O)C(CS)CC[OH+]C: O; 909.2
- COCCC(CS)C(=[OH+])OC: O; 907.6

**COCCC(C[N+](=O)[O-])NC(C)=O**

- COCCC(C[N+](=O)[O-])NC(C)=[OH+]: O; 897.1

**COCCC(F)CC(C)(C)C**

- C[OH+]CCC(F)CC(C)(C)C: O; 854.7

**COCCC(S)CC(F)(F)F**

- C[OH+]CCC(S)CC(F)(F)F: O; 841.1
- COCCC([SH2+])CC(F)(F)F: S; 835.2

**CS(=O)(=O)C(CC=O)CCC(N)=O**

- CS(=O)(=O)C(CC=O)CCC(N)=[OH+]: O; 908.6
- CS(=O)(=O)C(CC=[OH+])CCC(N)=O: O; 861.8

**CS(=O)(=O)CC(CCC(=O)O)Cc1ccccc1**

- CS(=O)(=[OH+])CC(CCC(=O)O)Cc1ccccc1: O; 885.3
- CS(=O)(=O)CC(CCC(O)=[OH+])Cc1ccccc1: O; 884.6

**CS(=O)(=O)CC(CCCl)Cc1ccccc1**

- CS(=O)(=[OH+])CC(CCCl)Cc1ccccc1: O; 855.8

**CS(=O)(=O)CC(N)CCC#N**

- CS(=O)(=O)CC([NH3+])CCC#N: N; 931.7
- CS(=O)(=O)CC(N)CCC#[NH+]: N; 827.6